# Calculated reaction thermochemistry (gas phase, 298.15 K, machine-learned potential, ±3 kJ/mol)

reaction: ΔH (kJ/mol), Gibbs energy of reaction (kJ/mol)
CCc1nccc(Br)n1 + ClCl → CCc1nc(Cl)cc(Br)n1 + Cl: -126.8, -124.6
CCc1nccc(Br)n1 + Cl → CCc1nccc(Cl)n1 + Br: 1.9, 1.9
CCc1nccc(Br)n1 + O[N+](=O)[O-] → CCc1ncc([N+](=O)[O-])c(Br)n1 + O: -85.9, -80.4
CCc1nccc(Br)n1 + C → CC + Cc1nccc(Br)n1: 11.0, 5.4
COc1ccc2cc([N+](=O)[O-])oc2c1 + ClCl → COc1ccc2c(Cl)c([N+](=O)[O-])oc2c1 + Cl: -99.1, -97.3
COc1ccc2cc([N+](=O)[O-])oc2c1 + O[N+](=O)[O-] → COc1ccc2c([N+](=O)[O-])c([N+](=O)[O-])oc2c1 + O: -71.5, -65.9
COc1ccc2cc([N+](=O)[O-])oc2c1 + 3 [H][H] → COc1ccc2cc(N)oc2c1 + 2 O: -482.1, -469.3
COc1ccc2cc([N+](=O)[O-])oc2c1 + ClCl → O=[N+]([O-])c1cc2ccc(OCCl)cc2o1 + Cl: -122.4, -119.5
CC(C)(C)c1cc(C2CC2)no1 + C → CC + CC(C)c1cc(C2CC2)no1: 21.4, 15.5
CC(C)(C)c1cc(C2CC2)no1 + [H][H] → CC(C)c1cc(C(C)(C)C)on1: -157.1, -124.3
CC(C)(C)c1cc(C2CC2)no1 + ClCl → CC(C)(CCl)c1cc(C2CC2)no1 + Cl: -118.6, -115.6
CC(C)(C)c1cc(C2CC2)no1 + ClCl → CC(C)(C)c1onc(C2CC2)c1Cl + Cl: -101.2, -96.8
C=Cc1cc(C(=O)O)ccn1 + O → O=C(O)c1ccnc(CCO)c1: -37.3, 11.3
C=Cc1cc(C(=O)O)ccn1 + ClCl → C=Cc1cc(C(=O)O)cc(Cl)n1 + Cl: -127.4, -125.1
C=Cc1cc(C(=O)O)ccn1 + Cl → CC(Cl)c1cc(C(=O)O)ccn1: -58.1, -13.1
C=Cc1cc(C(=O)O)ccn1 + O[N+](=O)[O-] → C=Cc1cc(C(=O)O)cc([N+](=O)[O-])n1 + O: -117.2, -111.4
CCCCC1CC1 + [H][H] → CCCCC(C)C: -156.0, -122.9
CCCCC1CC1 + [H][H] → CCCCCCC: -150.8, -117.5
CCCCC1CC1 + C → CC1CC1 + CCCC: 12.3, 6.6
CCCCC1CC1 + ClCl → CCCCC1CC1Cl + Cl: -119.7, -118.2
CN(C)C1CCC(S(C)(=O)=O)CC1S(C)(=O)=O + ClCl → CN(C)C1CCC(Cl)(S(C)(=O)=O)CC1S(C)(=O)=O + Cl: -113.8, -108.8
CN(C)C1CCC(S(C)(=O)=O)CC1S(C)(=O)=O + ClCl → CN(C)C1CCC(S(C)(=O)=O)C(Cl)C1S(C)(=O)=O + Cl: -104.0, -99.1